Conformers (computed, isolated molecules, atoms numbered as in the SMILES, hydrogens last, from a machine-learned potential, ±0.4 kJ/mol)

C[Si](C)(C)[C@@H]1[C@@H]2CCCN[C@H]2CC[C@@H]1NC(=O)Nc1ccccn1:

{"conformer": "1", "shape": "C1-Si2-C5-C6 162°; C13-C14-N15-C16 166°; C14-N15-C16-O17 -1°; N15-C16-N18-C19 2°; C16-N18-C19-C20 179°; Si2 on C5 axial; C7 on C6 equatorial; N10 on C11 equatorial; N15 on C14 equatorial; C5 on C6 equatorial; C12 on C11 equatorial; hydrogen bond N15-H···N24 1.93 Å", "delta_e_kj_per_mol": 0.00}
{"conformer": "2", "shape": "C1-Si2-C5-C6 39°; C13-C14-N15-C16 76°; C14-N15-C16-O17 11°; N15-C16-N18-C19 180°; C16-N18-C19-C20 -2°; Si2 on C5 axial; C7 on C6 equatorial; N10 on C11 equatorial; N15 on C14 equatorial; C5 on C6 equatorial; C12 on C11 equatorial", "delta_e_kj_per_mol": 15.69}
{"conformer": "3", "shape": "C1-Si2-C5-C6 36°; C13-C14-N15-C16 75°; C14-N15-C16-O17 5°; N15-C16-N18-C19 -15°; C16-N18-C19-C20 -22°; Si2 on C5 axial; C7 on C6 equatorial; N10 on C11 equatorial; N15 on C14 equatorial; C5 on C6 equatorial; C12 on C11 equatorial", "delta_e_kj_per_mol": 25.98}
{"conformer": "4", "shape": "C1-Si2-C5-C6 92°; C13-C14-N15-C16 158°; C14-N15-C16-O17 -4°; N15-C16-N18-C19 -7°; C16-N18-C19-C20 -174°; hydrogen bond N15-H···N24 1.92 Å", "delta_e_kj_per_mol": 26.21}

C[Si](C)(C)[C@@H]1[C@@H]2CCCN[C@H]2CC[C@H]1NC(=O)Nc1ccccn1:

{"conformer": "1", "shape": "C1-Si2-C5-C6 40°; C13-C14-N15-C16 -160°; C14-N15-C16-O17 9°; N15-C16-N18-C19 9°; C16-N18-C19-C20 176°; Si2 on C5 axial; C7 on C6 equatorial; N10 on C11 equatorial; N15 on C14 axial; C5 on C6 equatorial; C12 on C11 equatorial; hydrogen bond N15-H···N24 1.90 Å", "delta_e_kj_per_mol": 0.00}
{"conformer": "2", "shape": "C1-Si2-C5-C6 162°; C13-C14-N15-C16 -161°; C14-N15-C16-O17 9°; N15-C16-N18-C19 -177°; C16-N18-C19-C20 -9°; Si2 on C5 axial; C7 on C6 equatorial; N10 on C11 equatorial; N15 on C14 axial; C5 on C6 equatorial; C12 on C11 equatorial", "delta_e_kj_per_mol": 13.25}
{"conformer": "3", "shape": "C1-Si2-C5-C6 162°; C13-C14-N15-C16 180°; C14-N15-C16-O17 -136°; N15-C16-N18-C19 36°; C16-N18-C19-C20 6°; Si2 on C5 axial; C7 on C6 equatorial; N10 on C11 equatorial; N15 on C14 axial; C5 on C6 equatorial; C12 on C11 equatorial", "delta_e_kj_per_mol": 32.38}

C[C@@H]1CCC(=O)[C@@H](C#N)C1:

{"conformer": "1", "shape": "differs in other angles", "delta_e_kj_per_mol": 0.00}
{"conformer": "2", "shape": "differs in other angles", "delta_e_kj_per_mol": 10.06}
{"conformer": "3", "shape": "differs in other angles", "delta_e_kj_per_mol": 18.28}
{"conformer": "4", "shape": "differs in other angles", "delta_e_kj_per_mol": 20.42}

C[C@@H]1CCC(=O)[C@H](C#N)C1:

{"conformer": "1", "shape": "differs in other angles", "delta_e_kj_per_mol": 0.00}
{"conformer": "2", "shape": "differs in other angles", "delta_e_kj_per_mol": 6.72}
{"conformer": "3", "shape": "differs in other angles", "delta_e_kj_per_mol": 16.43}

C=C[C@@H](N/C=C/CF)C(C)=O:

{"conformer": "1", "shape": "C1-C2-C3-N4 129°; C2-C3-N4-C5 -85°; C3-N4-C5-C6 15°; C5-C6-C7-F8 110°; C2-C3-C9-C10 54°; hydrogen bond N4-H···O11 2.10 Å", "delta_e_kj_per_mol": 0.00}
{"conformer": "2", "shape": "C1-C2-C3-N4 127°; C2-C3-N4-C5 -85°; C3-N4-C5-C6 14°; C5-C6-C7-F8 110°; C2-C3-C9-C10 61°", "delta_e_kj_per_mol": 0.64}
{"conformer": "3", "shape": "C1-C2-C3-N4 -16°; C2-C3-N4-C5 -170°; C3-N4-C5-C6 -13°; C5-C6-C7-F8 106°; C2-C3-C9-C10 -90°", "delta_e_kj_per_mol": 5.59}
{"conformer": "4", "shape": "C1-C2-C3-N4 -17°; C2-C3-N4-C5 -168°; C3-N4-C5-C6 -14°; C5-C6-C7-F8 -4°; C2-C3-C9-C10 -88°", "delta_e_kj_per_mol": 10.91}

C=C[C@@H](N/C=C\CF)C(C)=O:

{"conformer": "1", "shape": "C1-C2-C3-N4 134°; C2-C3-N4-C5 -111°; C3-N4-C5-C6 30°; C5-C6-C7-F8 -86°; C2-C3-C9-C10 69°; hydrogen bond N4-H···O11 2.08 Å", "delta_e_kj_per_mol": 0.00}
{"conformer": "2", "shape": "C1-C2-C3-N4 125°; C2-C3-N4-C5 -72°; C3-N4-C5-C6 -169°; C5-C6-C7-F8 63°; C2-C3-C9-C10 51°", "delta_e_kj_per_mol": 0.77}
{"conformer": "3", "shape": "C1-C2-C3-N4 -10°; C2-C3-N4-C5 -77°; C3-N4-C5-C6 -174°; C5-C6-C7-F8 66°; C2-C3-C9-C10 50°", "delta_e_kj_per_mol": 1.66}
{"conformer": "4", "shape": "C1-C2-C3-N4 -13°; C2-C3-N4-C5 -175°; C3-N4-C5-C6 167°; C5-C6-C7-F8 -56°; C2-C3-C9-C10 -86°", "delta_e_kj_per_mol": 4.74}
{"conformer": "5", "shape": "C1-C2-C3-N4 -15°; C2-C3-N4-C5 -175°; C3-N4-C5-C6 151°; C5-C6-C7-F8 61°; C2-C3-C9-C10 -84°", "delta_e_kj_per_mol": 7.76}